Deprotonation enthalpies (calculated, isolated molecules, 298.15 K, machine-learned potential, ±0.6 kcal/mol)

CS(=O)(=O)c1coc(Cc2ccccc2)n1

ion formed,atom,deprotonation enthalpy (kcal/mol)
[CH2-]S(=O)(=O)c1coc(Cc2ccccc2)n1,C,361.8

Cc1cccc(S(=O)(=O)c2ccc(O)nc2)c1

ion formed,atom,deprotonation enthalpy (kcal/mol)
Cc1cccc(S(=O)(=O)c2ccc([O-])nc2)c1,O,330.6

COC(=O)COc1cccc(OC)c1

ion formed,atom,deprotonation enthalpy (kcal/mol)
COC(=O)[CH-]Oc1cccc(OC)c1,C,362.7